Bond strengths, calculated (gas phase, 298.15 K, some bonds left out, from a machine-learned potential, ±2 kJ/mol)

COC(=O)C1CCCC(O[N+](=O)[O-])C1

bond  radicals formed                                          bond dissociation enthalpy (kJ/mol)
C-O   methyl radical, [CH3] + [O]C(=O)C1CCCC(O[N+](=O)[O-])C1  369.6
C-O   methoxy radical, C[O] + O=[C]C1CCCC(O[N+](=O)[O-])C1     422.5
C-C   CO[C]=O + O=[N+]([O-])OC1C[CH]CCC1                       387.0
C-O   COC(=O)C1C[CH]CCC1 + [O][N+](=O)[O-]                     354.8
C-H   [CH2]OC(=O)C1CCCC(O[N+](=O)[O-])C1 + hydrogen atom, [H]  416.4
C-H   COC(=O)[C]1CCCC(O[N+](=O)[O-])C1 + hydrogen atom, [H]    384.1
C-H   COC(=O)C1[CH]CCC(O[N+](=O)[O-])C1 + hydrogen atom, [H]   418.4
C-H   COC(=O)C1C[CH]CC(O[N+](=O)[O-])C1 + hydrogen atom, [H]   417.0
C-H   COC(=O)C1CC[CH]C(O[N+](=O)[O-])C1 + hydrogen atom, [H]   416.7
C-H   COC(=O)C1[CH]C(O[N+](=O)[O-])CCC1 + hydrogen atom, [H]   424.7
N-O   COC(=O)C1CCCC([O])C1 + O=[N+][O-]                        177.7

COC(=O)C1CCCC(S)C1

bond  radicals formed                              bond dissociation enthalpy (kJ/mol)
C-O   methyl radical, [CH3] + [O]C(=O)C1CCCC(S)C1  367.2
C-O   methoxy radical, C[O] + O=[C]C1CCCC(S)C1     419.5
C-C   CO[C]=O + SC1C[CH]CCC1                       386.8
C-S   COC(=O)C1C[CH]CCC1 + sulfanyl radical, [SH]  312.9
C-H   [CH2]OC(=O)C1CCCC(S)C1 + hydrogen atom, [H]  415.6
C-H   COC(=O)[C]1CCCC(S)C1 + hydrogen atom, [H]    382.1
C-H   COC(=O)C1[CH]CCC(S)C1 + hydrogen atom, [H]   418.0
C-H   COC(=O)C1C[CH]CC(S)C1 + hydrogen atom, [H]   414.3
C-H   COC(=O)C1CC[CH]C(S)C1 + hydrogen atom, [H]   415.2
C-H   COC(=O)C1CCC[C](S)C1 + hydrogen atom, [H]    390.3
S-H   COC(=O)C1CCCC([S])C1 + hydrogen atom, [H]    367.0
C-H   COC(=O)C1[CH]C(S)CCC1 + hydrogen atom, [H]   413.6

COC(=O)C1CCCC([N+](=O)[O-])C1

bond  radicals formed                                         bond dissociation enthalpy (kJ/mol)
C-O   methyl radical, [CH3] + [O]C(=O)C1CCCC([N+](=O)[O-])C1  369.7
C-O   methoxy radical, C[O] + O=[C]C1CCCC([N+](=O)[O-])C1     421.7
C-C   CO[C]=O + O=[N+]([O-])C1C[CH]CCC1                       385.7
C-H   [CH2]OC(=O)C1CCCC([N+](=O)[O-])C1 + hydrogen atom, [H]  417.6
C-H   COC(=O)[C]1CCCC([N+](=O)[O-])C1 + hydrogen atom, [H]    383.3
C-H   COC(=O)C1[CH]CCC([N+](=O)[O-])C1 + hydrogen atom, [H]   417.0
C-H   COC(=O)C1C[CH]CC([N+](=O)[O-])C1 + hydrogen atom, [H]   416.2
C-H   COC(=O)C1CC[CH]C([N+](=O)[O-])C1 + hydrogen atom, [H]   419.2
C-H   COC(=O)C1CCC[C]([N+](=O)[O-])C1 + hydrogen atom, [H]    394.7
C-H   COC(=O)C1[CH]C([N+](=O)[O-])CCC1 + hydrogen atom, [H]   418.2
C-N   COC(=O)C1C[CH]CCC1 + O=[N+][O-]                         261.5

COC(=O)C1CCCC(c2ccccc2)C1

bond  radicals formed                                     bond dissociation enthalpy (kJ/mol)
C-O   methyl radical, [CH3] + [O]C(=O)C1CCCC(c2ccccc2)C1  364.4
C-O   methoxy radical, C[O] + O=[C]C1CCCC(c2ccccc2)C1     419.1
C-C   CO[C]=O + [CH]1CCCC(c2ccccc2)C1                     388.3
C-C   COC(=O)C1C[CH]CCC1 + phenyl radical, [c]1ccccc1     426.6
C-H   [CH2]OC(=O)C1CCCC(c2ccccc2)C1 + hydrogen atom, [H]  415.3
C-H   COC(=O)[C]1CCCC(c2ccccc2)C1 + hydrogen atom, [H]    381.0
C-H   COC(=O)C1[CH]CCC(c2ccccc2)C1 + hydrogen atom, [H]   417.9
C-H   COC(=O)C1C[CH]CC(c2ccccc2)C1 + hydrogen atom, [H]   414.2
C-H   COC(=O)C1CC[CH]C(c2ccccc2)C1 + hydrogen atom, [H]   415.0
C-H   COC(=O)C1CCC[C](c2ccccc2)C1 + hydrogen atom, [H]    368.0
C-H   COC(=O)C1CCCC(c2[c]cccc2)C1 + hydrogen atom, [H]    468.3
C-H   COC(=O)C1CCCC(c2c[c]ccc2)C1 + hydrogen atom, [H]    470.3
C-H   COC(=O)C1CCCC(c2cc[c]cc2)C1 + hydrogen atom, [H]    472.3
C-H   COC(=O)C1[CH]C(c2ccccc2)CCC1 + hydrogen atom, [H]   416.8

COC1CCCC(C(=O)O)C1

bond  radicals formed                              bond dissociation enthalpy (kJ/mol)
C-O   methyl radical, [CH3] + [O]C1CCCC(C(=O)O)C1  352.2
C-O   methoxy radical, C[O] + O=C(O)C1C[CH]CCC1    363.1
C-C   COC1C[CH]CCC1 + O=[C]O                       384.9
C-O   COC1CCCC([C]=O)C1 + hydroxyl radical, [OH]   456.3
C-H   [CH2]OC1CCCC(C(=O)O)C1 + hydrogen atom, [H]  401.0
C-H   CO[C]1CCCC(C(=O)O)C1 + hydrogen atom, [H]    399.7
C-H   COC1[CH]CCC(C(=O)O)C1 + hydrogen atom, [H]   418.8
C-H   COC1C[CH]CC(C(=O)O)C1 + hydrogen atom, [H]   416.1
C-H   COC1CC[CH]C(C(=O)O)C1 + hydrogen atom, [H]   417.3
C-H   COC1CCC[C](C(=O)O)C1 + hydrogen atom, [H]    379.3
O-H   COC1CCCC(C([O])=O)C1 + hydrogen atom, [H]    455.6
C-H   COC1[CH]C(C(=O)O)CCC1 + hydrogen atom, [H]   418.2

COC1CCCC(C(=O)OO)C1

bond  radicals formed                                bond dissociation enthalpy (kJ/mol)
C-O   methyl radical, [CH3] + [O]C1CCCC(C(=O)OO)C1   353.5
C-O   methoxy radical, C[O] + O=C(OO)C1C[CH]CCC1     363.1
C-O   COC1CCCC([C]=O)C1 + [O]O                       347.2
O-O   COC1CCCC(C([O])=O)C1 + hydroxyl radical, [OH]  192.1
C-H   [CH2]OC1CCCC(C(=O)OO)C1 + hydrogen atom, [H]   401.0
C-H   CO[C]1CCCC(C(=O)OO)C1 + hydrogen atom, [H]     401.8
C-H   COC1[CH]CCC(C(=O)OO)C1 + hydrogen atom, [H]    417.4
C-H   COC1C[CH]CC(C(=O)OO)C1 + hydrogen atom, [H]    417.1
C-H   COC1CC[CH]C(C(=O)OO)C1 + hydrogen atom, [H]    417.1
C-H   COC1CCC[C](C(=O)OO)C1 + hydrogen atom, [H]     379.5
O-H   COC1CCCC(C(=O)O[O])C1 + hydrogen atom, [H]     407.2
C-H   COC1[CH]C(C(=O)OO)CCC1 + hydrogen atom, [H]    420.1

COC1CCCC(C(C)(C)C)C1

bond  radicals formed                                bond dissociation enthalpy (kJ/mol)
C-O   methyl radical, [CH3] + CC(C)(C)C1CCCC([O])C1  348.5
C-O   methoxy radical, C[O] + CC(C)(C)C1C[CH]CCC1    362.6
C-C   COC1C[CH]CCC1 + tert-butyl radical, C[C](C)C   347.7
C-C   COC1CCCC([C](C)C)C1 + methyl radical, [CH3]    358.5
C-H   [CH2]OC1CCCC(C(C)(C)C)C1 + hydrogen atom, [H]  397.5
C-H   CO[C]1CCCC(C(C)(C)C)C1 + hydrogen atom, [H]    397.4
C-H   COC1[CH]CCC(C(C)(C)C)C1 + hydrogen atom, [H]   418.0
C-H   COC1C[CH]CC(C(C)(C)C)C1 + hydrogen atom, [H]   412.7
C-H   COC1CC[CH]C(C(C)(C)C)C1 + hydrogen atom, [H]   412.7
C-H   COC1CCC[C](C(C)(C)C)C1 + hydrogen atom, [H]    406.9
C-H   [CH2]C(C)(C)C1CCCC(OC)C1 + hydrogen atom, [H]  424.7
C-H   COC1[CH]C(C(C)(C)C)CCC1 + hydrogen atom, [H]   412.3

COC1CCCC(C(C)=O)C1

bond  radicals formed                              bond dissociation enthalpy (kJ/mol)
C-O   methyl radical, [CH3] + CC(=O)C1CCCC([O])C1  351.3
C-O   methoxy radical, C[O] + CC(=O)C1C[CH]CCC1    363.0
C-C   COC1C[CH]CCC1 + acetyl radical, C[C]=O       345.0
C-C   COC1CCCC([C]=O)C1 + methyl radical, [CH3]    351.3
C-H   [CH2]OC1CCCC(C(C)=O)C1 + hydrogen atom, [H]  399.4
C-H   CO[C]1CCCC(C(C)=O)C1 + hydrogen atom, [H]    399.0
C-H   COC1[CH]CCC(C(C)=O)C1 + hydrogen atom, [H]   416.7
C-H   COC1C[CH]CC(C(C)=O)C1 + hydrogen atom, [H]   415.5
C-H   COC1CC[CH]C(C(C)=O)C1 + hydrogen atom, [H]   411.9
C-H   COC1CCC[C](C(C)=O)C1 + hydrogen atom, [H]    372.3
C-H   [CH2]C(=O)C1CCCC(OC)C1 + hydrogen atom, [H]  401.7
C-H   COC1[CH]C(C(C)=O)CCC1 + hydrogen atom, [H]   420.0